# Conformers (computed, gas phase, atoms numbered as in the SMILES, hydrogens last, from a machine-learned potential, ±0.004 eV)

## C[C@@]1(Cl)CC[C@]2(N)N(CCO)CC[C@]12[N+](=O)[O-]

conformer: shape, energy above the lowest (eV)
1: C5-C6-N7-H25 177°; C6-N8-C9-C10 -151°; N8-C9-C10-O11 55°; C9-C10-O11-H31 -43°; C13-C14-N15-O16 161°; hydrogen bond O11-H···N8 2.25 Å, 0.000
2: C5-C6-N7-H25 57°; C6-N8-C9-C10 152°; N8-C9-C10-O11 71°; C9-C10-O11-H31 -178°; C13-C14-N15-O16 -5°, 0.087
3: C5-C6-N7-H25 -38°; C6-N8-C9-C10 -153°; N8-C9-C10-O11 55°; C9-C10-O11-H31 -46°; C13-C14-N15-O16 -9°; hydrogen bond O11-H···N8 2.28 Å, 0.090
4: C5-C6-N7-H25 57°; C6-N8-C9-C10 159°; N8-C9-C10-O11 72°; C9-C10-O11-H31 66°; C13-C14-N15-O16 175°, 0.101
5: C5-C6-N7-H25 174°; C6-N8-C9-C10 -79°; N8-C9-C10-O11 -49°; C9-C10-O11-H31 32°; C13-C14-N15-O16 162°; hydrogen bond N7-H···O16 2.24 Å; hydrogen bond O11-H···N8 2.20 Å, 0.113

## CC(C)(C)c1cscn1

1: C1-C2-C5-C6 -1°, 0.000
2: C1-C2-C5-C6 60°, 0.093